## Geometry and vibrations, calculated (gas phase, Å, at the energy minimum)

### C#C[C@@H]1C[C@@H]2C[C@@H]3CNCC[C@@]3(/C=N\O)[C@]2(N)C[C@@H](C=C)[C@H]1C, C19H29N3O

Harmonic vibrations (cm^-1): 36, 62, 76, 83, 92, 99, 126, 137, 172, 198, 211, 219, 232, 244, 246, 260, 267, 273, 279, 284, 305, 317, 359, 371, 388, 398, 416, 422, 448, 462, 478, 500, 508, 515, 544, 581, 582, 613, 633, 642, 646, 651, 689, 720, 777, 802, 804, 839, 843, 868, 877, 889, 900, 912, 925, 932, 937, 948, 973, 984, 992, 1004, 1009, 1026, 1036, 1041, 1052, 1070, 1074, 1094, 1111, 1114, 1132, 1135, 1147, 1153, 1168, 1187, 1196, 1204, 1209, 1223, 1246, 1269, 1277, 1287, 1294, 1300, 1307, 1318, 1330, 1333, 1339, 1345, 1350, 1355, 1362, 1365, 1375, 1381, 1389, 1393, 1398, 1399, 1406, 1412, 1417, 1466, 1480, 1487, 1494, 1496, 1500, 1501, 1505, 1508, 1513, 1657, 1685, 1699, 2165, 3005, 3011, 3022, 3022, 3024, 3028, 3032, 3036, 3037, 3042, 3048, 3059, 3078, 3081, 3091, 3094, 3095, 3106, 3126, 3126, 3133, 3140, 3163, 3230, 3461, 3499, 3505, 3590, 3834
Zero-point energy: 12.516 eV
Entropy at 298.15 K (vibrations below 60 cm^-1 counted as 60): 629.6 J/(mol K)
Rotational constants (GHz): 0.440, 0.186, 0.171

52
C19H29N3O
C -2.4670 1.3597 -0.2006
C -3.9289 1.2651 -0.1150
N 2.7364 -3.6413 -1.2876
C 0.2215 -2.2132 0.6763
C 1.0467 -1.8716 -1.6258
C 1.1869 -1.4009 -0.1648
C -0.3236 -1.3619 -2.0483
C 2.6486 -1.6249 0.2303
H 2.4108 -3.7034 0.7639
H -2.1431 3.6070 2.4319
C 2.9905 -3.1106 0.0528
N 1.7306 0.8108 -1.0154
H 2.5043 1.0029 -0.3896
H 1.3801 1.7162 -1.2945
C -1.9262 -0.0173 -0.6243
H -2.1482 1.1591 1.8934
N 0.1728 -2.4862 1.9234
H 1.1297 4.9091 -0.2094
H -2.6186 -0.4130 -1.3696
H -1.1085 -2.0766 -1.7867
H 2.8653 -1.3112 1.2486
H -0.4808 0.8023 -1.9553
H 3.2686 -1.0440 -0.4556
H 1.7974 -1.3067 -2.1811
H -0.3906 -1.2067 -3.1246
H 4.0423 -3.2792 0.2826
H -0.2069 3.0062 -0.8587
H 0.6822 -3.9666 -1.2054
C 0.1010 3.1069 0.1782
H 1.1390 4.3273 1.5450
H -0.1428 2.4487 2.1436
H 1.3442 0.8303 1.5762
C 0.6794 0.0810 -0.2878
H 1.0155 -2.2280 3.5541
H -3.6372 3.0963 1.6366
H -1.9795 -0.6985 0.2290
H 3.4004 -3.2246 -1.9294
C -1.9014 1.9004 1.1260
H -0.6082 -2.6851 0.1624
C -0.5352 -0.0391 -1.2584
C 0.8279 4.1706 0.5197
C -0.3672 2.0569 1.1463
H -6.1816 1.0400 0.0150
C -2.5651 3.2211 1.5036
H -0.1845 0.0066 1.6926
H -2.4035 3.9734 0.7304
H 1.3177 -3.6628 -2.8119
C 1.3852 -3.3471 -1.7701
C 0.3791 0.7082 1.0767
O 1.2079 -1.9018 2.6718
C -5.1264 1.1395 -0.0441
H -2.2373 2.0768 -0.9969

### C#C[C@@H]1C[C@@H]2C[C@@H]3CNCC[C@]3(/C=N\O)[C@@]2(N)C[C@H](C=C)[C@H]1C, C19H29N3O

Harmonic vibrations (cm^-1): 40, 58, 70, 86, 104, 105, 120, 144, 172, 181, 189, 216, 231, 237, 252, 266, 277, 286, 310, 327, 345, 354, 367, 374, 385, 404, 409, 420, 431, 442, 464, 495, 519, 529, 537, 570, 580, 599, 624, 635, 645, 671, 686, 715, 755, 807, 807, 827, 850, 851, 878, 899, 906, 909, 927, 927, 938, 955, 961, 985, 992, 1011, 1021, 1024, 1029, 1032, 1062, 1070, 1074, 1084, 1089, 1111, 1124, 1133, 1136, 1161, 1170, 1180, 1188, 1196, 1217, 1227, 1238, 1261, 1274, 1282, 1296, 1308, 1312, 1319, 1329, 1336, 1340, 1349, 1351, 1361, 1363, 1365, 1376, 1381, 1382, 1388, 1391, 1402, 1411, 1417, 1418, 1459, 1479, 1482, 1487, 1489, 1495, 1498, 1500, 1512, 1513, 1661, 1688, 1698, 2163, 2986, 2987, 3000, 3015, 3020, 3028, 3030, 3031, 3032, 3038, 3045, 3077, 3079, 3087, 3089, 3090, 3099, 3115, 3123, 3129, 3138, 3140, 3142, 3230, 3462, 3496, 3508, 3583, 3838
Zero-point energy: 12.510 eV
Entropy at 298.15 K (vibrations below 60 cm^-1 counted as 60): 627.6 J/(mol K)
Rotational constants (GHz): 0.412, 0.194, 0.157

52
C19H29N3O
H 1.0914 -2.3053 1.4610
C 1.6428 0.3283 0.9884
H 0.3223 -1.1620 -1.2258
C 1.6735 0.1943 2.5268
H 0.8087 1.3039 -1.3446
H 3.0616 -0.1592 4.1369
C -1.5194 2.0802 -2.5030
H 3.1445 -2.0915 2.8042
C -1.1727 2.3212 -3.7658
C 2.3639 -0.9012 0.3880
C 2.3695 1.5876 0.5904
C 0.0951 -1.2375 -0.1576
H -2.7323 0.5479 -0.2217
C 3.7021 -1.2303 1.0480
C -1.2595 -1.9026 -0.0277
H -1.9913 -1.7643 -2.0333
N 2.1331 2.8076 0.8830
O 0.9775 2.9563 1.6795
C 1.2873 -1.9793 0.4363
C -1.2192 0.8067 -1.7621
H 2.5621 -0.6932 -0.6714
H -3.4556 -0.0204 -3.1457
H -0.8310 -0.1739 2.1666
H -3.8957 1.4273 -2.2525
C -0.1035 1.1822 -0.7549
H -5.4660 -3.1763 -0.1462
N 3.6808 -1.2870 2.5018
C -3.6778 0.3669 -2.1484
H -1.6585 -1.7808 0.9784
H 0.9444 3.9080 1.8000
H 1.2653 1.0896 2.9897
H -2.0103 2.8616 -1.9294
H 3.7421 0.7601 2.8063
H -0.6762 1.5661 -4.3620
C 3.0817 -0.0766 3.0504
H -1.3743 3.2728 -4.2363
N -0.8894 0.4680 1.3878
H -0.7444 1.3966 1.7665
C -2.5015 0.1297 -1.2008
H 1.0437 -0.6440 2.8332
C 0.1556 0.2148 0.4003
H 4.4356 -0.4680 0.7683
H 4.0768 -2.1800 0.6635
C -4.5724 -2.6671 -0.4087
C -3.5659 -2.0803 -0.7218
H 3.2515 1.4964 -0.0363
H -0.3241 2.1657 -0.3343
H 1.5515 -2.8633 -0.1456
H -4.5732 -0.1297 -1.7826
H -1.1456 -2.9772 -0.1901
H -0.7999 0.1151 -2.5016
C -2.3045 -1.4039 -1.0452

### C#C[C@@H]1C[C@@H]2C[C@H]3CNCC[C@@]3(/C=N/O)[C@@]2(N)C[C@@H](C=C)[C@H]1C, C19H29N3O

Harmonic vibrations (cm^-1): 37, 49, 62, 70, 82, 111, 114, 120, 143, 161, 172, 185, 196, 211, 236, 250, 263, 274, 299, 309, 312, 319, 336, 352, 358, 383, 388, 399, 414, 420, 452, 492, 496, 508, 552, 573, 578, 608, 627, 637, 643, 673, 691, 730, 745, 759, 790, 807, 859, 863, 877, 908, 926, 929, 932, 941, 958, 968, 973, 982, 989, 999, 1018, 1023, 1031, 1040, 1054, 1060, 1077, 1088, 1092, 1110, 1126, 1130, 1144, 1157, 1170, 1184, 1195, 1200, 1217, 1233, 1243, 1270, 1277, 1282, 1296, 1298, 1310, 1318, 1330, 1332, 1341, 1344, 1350, 1357, 1358, 1366, 1376, 1382, 1387, 1402, 1405, 1412, 1418, 1422, 1441, 1461, 1480, 1487, 1488, 1490, 1496, 1498, 1500, 1502, 1506, 1656, 1689, 1692, 2164, 2998, 3016, 3026, 3027, 3031, 3033, 3036, 3038, 3038, 3038, 3054, 3064, 3078, 3080, 3084, 3085, 3087, 3088, 3094, 3110, 3122, 3133, 3139, 3230, 3462, 3488, 3495, 3569, 3842
Zero-point energy: 12.476 eV
Entropy at 298.15 K (vibrations below 60 cm^-1 counted as 60): 647.8 J/(mol K)
Rotational constants (GHz): 0.416, 0.177, 0.151

52
C19H29N3O
H -2.4805 -0.1481 3.8160
C -1.5511 0.4163 3.7041
C -0.2596 -0.4286 0.0970
H 0.5627 0.6330 -4.6512
H 1.0599 -0.6609 -2.5602
H 2.2912 0.4017 -4.3567
C -0.3609 0.8756 -2.1905
H 0.3654 0.1848 4.3383
H -1.8105 3.7290 -3.5991
H -1.2290 -2.2146 3.9090
H 1.5413 1.9631 -4.0434
H 0.0236 3.0526 -2.1652
H 2.3669 -1.1874 -0.8462
H -1.8913 0.7292 -0.7202
C -0.0692 -1.5863 2.2185
C 2.2872 -0.1953 -0.3972
C -1.6399 2.6865 -3.3718
H 1.1458 0.8616 1.0152
H -0.3770 1.3012 2.1624
H -1.6856 1.3655 4.2228
H -4.0631 -3.6762 1.4806
H -1.0203 0.2407 -2.7890
N -2.6541 -2.4543 1.5303
C 4.5823 1.1425 -2.6018
H 5.5517 1.2551 -3.0193
H -0.5275 1.6649 -0.1855
H 1.8786 1.8086 -1.0905
C 1.1627 -0.1563 0.6193
C 1.3432 -1.1188 1.8062
H 0.5006 -2.1598 4.2160
C 2.1529 0.8422 -1.5307
C -2.3806 -1.2544 1.2039
H 3.2231 -0.0084 0.1337
C 3.4743 1.0191 -2.1411
C -0.7969 0.7470 -0.7133
H -1.2114 -1.8129 -1.0675
C 1.3901 0.8851 -3.9869
H -2.0826 1.2224 1.7676
H -2.3186 1.9641 -3.8077
C -0.6355 2.2984 -2.5881
C 1.0743 0.4277 -2.5653
N -0.2715 -1.6330 -0.7344
C -1.0342 -0.6512 1.4547
H 1.8569 -0.6194 2.6306
N -0.5006 -0.3416 4.3695
O -3.9729 -2.7749 1.1637
C -0.3215 -1.6360 3.7261
C -1.2611 0.6655 2.2265
H -3.1475 -0.6443 0.7250
H -0.0125 -2.4469 -0.1902
H 1.9624 -1.9732 1.5262
H -0.2300 -2.6007 1.8498